Effects of one substituent (calculated, isolated molecules, 298.15 K, from a machine-learned potential, ±0.02 eV)

Bond dissociation enthalpy

| substituent | molecule | product | bond dissociation enthalpy (eV) |
| --- | --- | --- | --- |
| 2-thienyl | N=C(Cc1cccs1)C1CCC1 | N=[C]C1CCC1 + [CH2]c1cccs1 | 3.205 |
| 4-fluorophenyl | N=C(Cc1ccc(F)cc1)C1CCC1 | N=[C]C1CCC1 + [CH2]c1ccc(F)cc1 | 3.332 |
| amino | N=C(CN)C1CCC1 | N=[C]C1CCC1 + [CH2]N | 3.541 |
| acetyl | CC(=O)CC(=N)C1CCC1 | [CH2]C(C)=O + N=[C]C1CCC1 | 3.590 |
| H | CC(=N)C1CCC1 | [CH3] + N=[C]C1CCC1 | 3.849 |
| propargyl | C#CCCC(=N)C1CCC1 | C#CC[CH2] + N=[C]C1CCC1 | 3.887 |

| substituent | molecule | product | bond dissociation enthalpy (eV) |
| --- | --- | --- | --- |
| aminomethyl | NCc1cc2ccccc2o1 | NCc1cc2[c]cccc2o1 + [H] | 4.915 |
| phenyl | c1ccc(-c2cc3ccccc3o2)cc1 | [c]1cccc2oc(-c3ccccc3)cc12 + [H] | 4.917 |
| acetoxy | CC(=O)Oc1cc2ccccc2o1 | CC(=O)Oc1cc2[c]cccc2o1 + [H] | 4.926 |
| chloro | Clc1cc2ccccc2o1 | Clc1cc2[c]cccc2o1 + [H] | 4.929 |
| acetyl | CC(=O)c1cc2ccccc2o1 | CC(=O)c1cc2[c]cccc2o1 + [H] | 4.931 |
| carbamoyl | NC(=O)c1cc2ccccc2o1 | NC(=O)c1cc2[c]cccc2o1 + [H] | 4.933 |
| formyl | O=Cc1cc2ccccc2o1 | O=Cc1cc2[c]cccc2o1 + [H] | 4.935 |
| nitro | O=[N+]([O-])c1cc2ccccc2o1 | O=[N+]([O-])c1cc2[c]cccc2o1 + [H] | 4.949 |

Oxime formation with NO

| substituent | molecule | product | reaction enthalpy (eV) |
| --- | --- | --- | --- |
| cyano | N#CC(C=O)CCF | N#CC(C=NO)CCF + O | -0.579 |
| cyclobutyl | O=CC(CCF)C1CCC1 | ON=CC(CCF)C1CCC1 + O | -0.555 |
| carbamoyl | NC(=O)C(C=O)CCF | NC(=O)C(C=NO)CCF + O | -0.536 |
| methyl | CC(C=O)CCF | CC(C=NO)CCF + O | -0.535 |
| propynyl | CC#CC(C=O)CCF | CC#CC(C=NO)CCF + O | -0.524 |
| H | O=CCCCF | ON=CCCCF + O | -0.521 |
| mercapto | O=CC(S)CCF | ON=CC(S)CCF + O | -0.519 |
| dimethylphosphino | CP(C)C(C=O)CCF | CP(C)C(C=NO)CCF + O | -0.509 |